Computed bond dissociation enthalpies of CCCN(C)N=O (isolated molecules, 298.15 K, some bonds left out, ±0.019 eV):

| bond | radicals formed | bond dissociation enthalpy (eV) |
| --- | --- | --- |
| C-C | methyl radical, [CH3] + [CH2]CN(C)N=O | 3.928 |
| C-C | ethyl radical, [CH2]C + [CH2]N(C)N=O | 3.425 |
| C-N | [CH2]CC + C[N]N=O | 3.032 |
| C-N | CCC[N]N=O + methyl radical, [CH3] | 2.973 |
| N-N | CCC[N]C + [N]=O | 2.005 |
| C-H | [CH2]CCN(C)N=O + hydrogen atom, [H] | 4.407 |
| C-H | C[CH]CN(C)N=O + hydrogen atom, [H] | 4.295 |
| C-H | [CH2]N(CCC)N=O + hydrogen atom, [H] | 3.905 |